**Isomers, computed (gas phase, 298.15 K)**

**C14H17FN6O3 (±4 kJ/mol)**

isomer,relative enthalpy (kJ/mol)
C#C/C(=N/O)N[C@@H](C(=O)C(C)(C)C)c1cc(/C(N)=N/O)c(F)nn1,408
CCc1c([N+](=O)[O-])nc2cc(F)c(N)cc2c1N(/C=N\O)CCN,295
C[C@@H](NC(=O)Nc1ccno1)c1cnn(C(=O)[C@@H]2CCNC2)c1F,55
CNCN(C(=O)[C@@H]1COc2nc[nH]c2[C@H]1OC)c1cnc(F)cn1,0

**C9H20O2Si (±0.9 kJ/mol)**

isomer,relative enthalpy (kJ/mol)
CCO[C@@H]1OCC[C@H]1[Si](C)(C)C,4
CCO[C@@H]1OCC[C@@H]1[Si](C)(C)C,0

**C7H14F2N2O4S (±1.1 kJ/mol)**

isomer,relative enthalpy (kJ/mol)
COC(F)(F)[C@@H]1N[C@@H](S(N)(=O)=O)CC[C@@H]1O,12
COC(F)(F)[C@@H]1N[C@@H](S(N)(=O)=O)CC[C@H]1O,9
COC(F)(F)[C@@H]1N[C@H](S(N)(=O)=O)CC[C@H]1O,1
COC(F)(F)[C@@H]1N[C@H](S(N)(=O)=O)CC[C@@H]1O,0

**C9H10N2O (±0.9 kJ/mol)**

isomer,relative enthalpy (kJ/mol)
C/C(=C/c1ccncc1)C(N)=O,2
C/C(=C\c1ccncc1)C(N)=O,0

**C7H12BrN3O2S (±1 kJ/mol)**

isomer,relative enthalpy (kJ/mol)
C[C@@H]1C[C@@H](Br)N[C@@H](C#N)[C@@H]1S(N)(=O)=O,10
C[C@@H]1C[C@H](Br)N[C@@H](C#N)[C@@H]1S(N)(=O)=O,7
C[C@@H]1C[C@@H](Br)N[C@H](C#N)[C@H]1S(N)(=O)=O,2
C[C@@H]1C[C@@H](Br)N[C@@H](C#N)[C@H]1S(N)(=O)=O,0

**C16H23N4O2PS (±1.4 kJ/mol)**

isomer,relative enthalpy (kJ/mol)
CP(C)[C@@H]1CCCC[C@@H](NS(=O)(=O)c2cnnc3cccnc23)C1,2
CP(C)[C@@H]1CCCC[C@H](NS(=O)(=O)c2cnnc3cccnc23)C1,0

**C9H14O (±0.8 kJ/mol)**

isomer,relative enthalpy (kJ/mol)
C=C(/C=C\COC)C1CC1,15
C=C(/C=C/COC)C1CC1,0

**C17H21BrFNO2S (±1.4 kJ/mol)**

isomer,relative enthalpy (kJ/mol)
FCc1nc(O[C@@]23C[C@@H]4CCCC[C@@H]4O[C@H]2CCS3)ccc1Br,29
FCc1nc(O[C@@]23C[C@@H]4CCCC[C@@H]4O[C@@H]2CCS3)ccc1Br,26
FCc1nc(O[C@@]23C[C@@H]4CCCC[C@H]4O[C@H]2CCS3)ccc1Br,15
FCc1nc(O[C@@]23C[C@H]4CCCC[C@@H]4O[C@@H]2CCS3)ccc1Br,0